C2H2 on small clusters, the lowest of 8 relaxations from just above the surface (from a machine-learned potential, ±0.03 eV), calculated:

on,energy gained (eV),outcome
block of (NaCl)36,0.21,stays whole
block of (LiF)36,0.12,stays whole
block of (CaO)36,0.41,stays whole
a flake of graphene (C54H18),0.15,stays whole
block of (MgO)36,0.20,stays whole

---

C2H6 on small clusters, the lowest of 8 relaxations from just above the surface (machine-learned potential, ±0.03 eV):

| on | energy gained (eV) | outcome |
| --- | --- | --- |
| block of (MgO)36 | 0.16 | stays whole |
| block of (LiF)36 | 0.11 | stays whole |
| block of (NaCl)36 | 0.15 | stays whole |
| a flake of graphene (C54H18) | 0.20 | stays whole |
| block of (CaO)36 | 0.20 | stays whole |

---

HF on small clusters, the lowest of 8 relaxations from just above the surface (machine-learned potential, ±3 kJ/mol):

on                            energy gained (kJ/mol)  outcome
block of (NaCl)36             35                      stays whole
a flake of graphene (C54H18)  16                      stays whole
block of (CaO)36              158                     reacts
block of (MgO)36              106                     reacts
block of (LiF)36              35                      stays whole